Computed conformers (isolated molecules, atoms numbered as in the SMILES, hydrogens last, ±0.1 kcal/mol)

CC(C)CNC(=O)COS(=O)(=O)O

| conformer | shape | ΔE (kcal/mol) |
| --- | --- | --- |
| 1 | C1-C2-C4-N5 -62°; C2-C4-N5-C6 100°; C4-N5-C6-O7 5°; N5-C6-C8-O9 172°; C6-C8-O9-S10 -64°; hydrogen bond O13-H···O7 1.67 Å | 0.00 |
| 2 | C1-C2-C4-N5 63°; C2-C4-N5-C6 -104°; C4-N5-C6-O7 2°; N5-C6-C8-O9 -156°; C6-C8-O9-S10 -81°; hydrogen bond O13-H···O7 1.63 Å | 0.48 |
| 3 | C1-C2-C4-N5 -176°; C2-C4-N5-C6 94°; C4-N5-C6-O7 -176°; N5-C6-C8-O9 -172°; C6-C8-O9-S10 -74°; hydrogen bond O13-H···O7 1.64 Å | 2.36 |
| 4 | C1-C2-C4-N5 -62°; C2-C4-N5-C6 -170°; C4-N5-C6-O7 -173°; N5-C6-C8-O9 177°; C6-C8-O9-S10 71°; hydrogen bond O13-H···O7 1.65 Å | 3.46 |
| 5 | C1-C2-C4-N5 -60°; C2-C4-N5-C6 -80°; C4-N5-C6-O7 -8°; N5-C6-C8-O9 -96°; C6-C8-O9-S10 -40°; hydrogen bond O13-H···O7 1.69 Å | 4.01 |

CC(C)CNC(=O)CS(C)(=O)=O

| conformer | shape | ΔE (kcal/mol) |
| --- | --- | --- |
| 1 | C1-C2-C4-N5 -62°; C2-C4-N5-C6 -81°; C4-N5-C6-O7 -7°; N5-C6-C8-S9 -61°; C6-C8-S9-C10 -55°; hydrogen bond N5-H···O11 2.16 Å | 0.00 |
| 2 | C1-C2-C4-N5 62°; C2-C4-N5-C6 -100°; C4-N5-C6-O7 -7°; N5-C6-C8-S9 -86°; C6-C8-S9-C10 -61° | 0.54 |
| 3 | C1-C2-C4-N5 -174°; C2-C4-N5-C6 82°; C4-N5-C6-O7 -1°; N5-C6-C8-S9 -53°; C6-C8-S9-C10 -56°; hydrogen bond N5-H···O11 2.11 Å | 0.78 |
| 4 | C1-C2-C4-N5 -60°; C2-C4-N5-C6 -80°; C4-N5-C6-O7 -8°; N5-C6-C8-S9 -50°; C6-C8-S9-C10 -176°; hydrogen bond N5-H···O12 2.10 Å | 1.70 |
| 5 | C1-C2-C4-N5 62°; C2-C4-N5-C6 -100°; C4-N5-C6-O7 -7°; N5-C6-C8-S9 -48°; C6-C8-S9-C10 -177°; hydrogen bond N5-H···O12 2.09 Å | 1.74 |

CCC(=O)NCBr

| conformer | shape | ΔE (kcal/mol) |
| --- | --- | --- |
| 1 | C1-C2-C3-O4 -14°; C2-C3-N5-C6 168°; C3-N5-C6-Br7 -87° | 0.00 |
| 2 | C1-C2-C3-O4 44°; C2-C3-N5-C6 174°; C3-N5-C6-Br7 -87° | 0.33 |
| 3 | C1-C2-C3-O4 0°; C2-C3-N5-C6 -14°; C3-N5-C6-Br7 -77° | 1.30 |
| 4 | C1-C2-C3-O4 -95°; C2-C3-N5-C6 15°; C3-N5-C6-Br7 78° | 2.45 |
| 5 | C1-C2-C3-O4 -88°; C2-C3-N5-C6 -16°; C3-N5-C6-Br7 -88° | 3.06 |

15
CCC(=O)NCBr conformer 1, 0.00 kcal/mol
C 1.083 -1.804 1.235
C 0.894 -0.346 0.856
C -0.222 -0.156 -0.146
O -0.726 -1.060 -0.775
N -0.643 1.150 -0.292
C -1.493 1.510 -1.357
Br -0.504 1.952 -3.014
H 0.188 -2.198 1.712
H 1.919 -1.912 1.923
H 1.276 -2.405 0.351
H 0.692 0.270 1.733
H 1.803 0.053 0.398
H -0.082 1.871 0.129
H -2.063 2.402 -1.134
H -2.122 0.671 -1.620

15
CCC(=O)NCBr conformer 2, 0.33 kcal/mol
C 0.573 -2.246 0.235
C 0.553 -0.875 0.898
C -0.437 0.043 0.218
O -1.553 -0.310 -0.099
N -0.004 1.336 0.021
C -0.786 2.247 -0.719
Br -0.424 2.165 -2.660
H -0.431 -2.660 0.205
H 1.220 -2.927 0.782
H 0.938 -2.174 -0.789
H 1.548 -0.428 0.907
H 0.232 -0.965 1.937
H 0.977 1.526 0.125
H -1.833 1.997 -0.616
H -0.573 3.272 -0.444

15
CCC(=O)NCBr conformer 3, 1.30 kcal/mol
C 1.967 -1.007 -0.555
C 0.518 -0.642 -0.289
C 0.400 0.575 0.597
O 1.354 1.178 1.036
N -0.882 0.981 0.928
C -2.058 0.546 0.297
Br -2.400 1.402 -1.472
H 2.487 -1.227 0.374
H 2.021 -1.880 -1.203
H 2.488 -0.183 -1.035
H -0.009 -1.471 0.190
H -0.013 -0.437 -1.223
H -0.904 1.873 1.396
H -2.037 -0.512 0.076
H -2.931 0.803 0.883

15
CCC(=O)NCBr conformer 4, 2.45 kcal/mol
C -1.239 -1.408 -0.150
C -0.634 -0.260 -0.958
C -0.602 1.012 -0.147
O -1.471 1.855 -0.213
N 0.434 1.163 0.757
C 1.615 0.403 0.784
Br 2.953 0.926 -0.595
H -0.642 -1.639 0.732
H -2.241 -1.147 0.184
H -1.303 -2.307 -0.758
H -1.254 -0.046 -1.824
H 0.363 -0.516 -1.316
H 0.452 2.073 1.189
H 2.138 0.536 1.722
H 1.431 -0.645 0.591

CCC(=O)NCC(=O)O

| conformer | shape | ΔE (kcal/mol) |
| --- | --- | --- |
| 1 | C1-C2-C3-O4 -27°; C2-C3-N5-C6 175°; C3-N5-C6-C7 -175°; N5-C6-C7-O8 0°; C6-C7-O9-H18 -180° | 0.00 |
| 2 | C1-C2-C3-O4 -41°; C2-C3-N5-C6 173°; C3-N5-C6-C7 77°; N5-C6-C7-O8 121°; C6-C7-O9-H18 1°; hydrogen bond O9-H···O4 1.75 Å | 0.37 |
| 3 | C1-C2-C3-O4 5°; C2-C3-N5-C6 175°; C3-N5-C6-C7 77°; N5-C6-C7-O8 121°; C6-C7-O9-H18 0°; hydrogen bond O9-H···O4 1.77 Å | 0.67 |
| 4 | C1-C2-C3-O4 -4°; C2-C3-N5-C6 167°; C3-N5-C6-C7 -84°; N5-C6-C7-O8 -6°; C6-C7-O9-H18 179° | 0.76 |
| 5 | C1-C2-C3-O4 -65°; C2-C3-N5-C6 -166°; C3-N5-C6-C7 74°; N5-C6-C7-O8 12°; C6-C7-O9-H18 -179° | 0.94 |

18
CCC(=O)NCC(=O)O conformer 1, 0.00 kcal/mol
C 1.352 -1.721 2.326
C 1.041 -1.453 0.864
C -0.075 -0.444 0.698
O -0.953 -0.275 1.528
N -0.059 0.256 -0.464
C -1.121 1.168 -0.779
C -0.917 1.700 -2.169
O -0.005 1.403 -2.896
O -1.886 2.561 -2.511
H 2.093 -2.513 2.421
H 1.740 -0.827 2.810
H 0.449 -2.017 2.854
H 0.712 -2.372 0.373
H 1.928 -1.111 0.327
H 0.644 0.101 -1.167
H -2.096 0.682 -0.724
H -1.156 2.006 -0.082
H -1.691 2.858 -3.409

18
CCC(=O)NCC(=O)O conformer 2, 0.37 kcal/mol
C -2.663 0.388 -0.520
C -1.328 0.356 -1.249
C -0.168 0.447 -0.290
O -0.179 1.203 0.681
N 0.902 -0.331 -0.555
C 2.133 -0.233 0.210
C 2.056 -0.905 1.578
O 2.793 -1.797 1.898
O 1.126 -0.417 2.399
H -2.777 -0.484 0.121
H -3.484 0.398 -1.233
H -2.727 1.276 0.103
H -1.244 1.215 -1.917
H -1.235 -0.539 -1.866
H 0.852 -0.992 -1.308
H 2.372 0.822 0.350
H 2.930 -0.712 -0.348
H 0.639 0.305 1.948

18
CCC(=O)NCC(=O)O conformer 3, 0.67 kcal/mol
C 1.560 -1.789 1.594
C 1.533 -0.484 0.818
C 0.248 -0.302 0.042
O -0.696 -1.085 0.120
N 0.183 0.793 -0.746
C -0.945 1.042 -1.626
C -2.181 1.567 -0.901
O -2.680 2.626 -1.167
O -2.676 0.759 0.037
H 1.486 -2.640 0.922
H 0.724 -1.843 2.286
H 2.487 -1.870 2.157
H 2.369 -0.425 0.120
H 1.631 0.369 1.494
H 0.948 1.441 -0.747
H -0.657 1.782 -2.364
H -1.205 0.110 -2.131
H -2.129 -0.052 0.091

18
CCC(=O)NCC(=O)O conformer 4, 0.76 kcal/mol
C 2.337 1.752 -0.766
C 0.862 1.633 -0.430
C 0.535 0.333 0.272
O 1.350 -0.545 0.474
N -0.767 0.228 0.698
C -1.260 -1.055 1.108
C -1.727 -1.893 -0.061
O -1.794 -1.521 -1.201
O -2.090 -3.123 0.343
H 2.648 0.937 -1.415
H 2.944 1.702 0.135
H 2.536 2.696 -1.270
H 0.535 2.458 0.206
H 0.253 1.679 -1.336
H -1.426 0.852 0.266
H -0.461 -1.590 1.616
H -2.089 -0.947 1.806
H -2.386 -3.597 -0.444